Isomers of C3H5ClN4 (computed, gas phase, 298.15 K, from a machine-learned potential, ±1.5 kJ/mol)

isomer: enthalpy above the lowest of these (kJ/mol)
- NCn1cnnc1Cl: 0.0
- CNc1[nH]nnc1Cl: 58.1